Computed geometry and vibrations of NN[C@H]1C[C@@H]2[C@@H](CC[C@H]2Cl)S1, C7H13ClN2S (isolated molecules, Å, at the energy minimum)

24
NN[C@H]1C[C@@H]2[C@@H](CC[C@H]2Cl)S1
Cl 0.1897 -2.5030 2.7657
C -0.0675 -1.1251 0.4149
H 1.3613 0.8142 1.7169
H 1.1454 -1.4836 -1.3617
N -0.3252 1.6793 -3.5528
N 0.4904 0.8777 -2.7045
C -0.2150 0.1625 -1.6827
C 0.8332 -1.2492 1.6454
H 1.1337 0.1160 3.3251
H -1.1151 2.0597 -3.0376
H -2.1298 -0.4830 0.8333
H 1.1735 1.4943 -2.2830
H 1.8416 -1.5714 1.4012
S -1.0951 1.2459 -0.4684
C -0.7193 0.4862 2.1874
C 0.7576 0.1192 2.3053
H -0.8985 1.5549 2.2842
C -1.1320 -0.0531 0.8070
H -0.9570 -0.4759 -2.1655
H 1.5398 0.0059 -0.4988
C 0.7191 -0.6484 -0.8066
H -0.6927 1.0783 -4.2774
H -1.2895 -0.0264 2.9617
H -0.5487 -2.0749 0.1909

Vibrational wavenumbers, cm⁻¹: 48, 63, 115, 150, 206, 232, 262, 316, 337, 372, 383, 429, 540, 550, 616, 655, 698, 720, 760, 811, 850, 888, 931, 944, 955, 985, 1034, 1042, 1060, 1089, 1096, 1159, 1166, 1170, 1188, 1212, 1228, 1262, 1267, 1286, 1289, 1318, 1323, 1335, 1347, 1362, 1363, 1391, 1479, 1490, 1497, 1519, 1684, 3031, 3048, 3057, 3067, 3086, 3099, 3108, 3118, 3121, 3129, 3435, 3518, 3567
Zero-point energy: 128.5 kcal/mol
Entropy at 298.15 K (vibrations below 60 cm^-1 counted as 60): 432.0 J/(mol K)
Rotational constants (GHz): 2.043, 0.454, 0.410